**Geometry of Cc1nc(Br)nc(SCCO)n1, C6H8BrN3OS, calculated (isolated molecules, Å, at the energy minimum)**

Rotational constants (GHz): 0.723, 0.390, 0.271

20
Cc1nc(Br)nc(SCCO)n1
C -1.487 -3.485 -0.611
C -1.119 -2.148 -0.067
N -1.120 -2.007 1.271
C -0.763 -0.806 1.681
Br -0.738 -0.527 3.542
N -0.416 0.234 0.938
C -0.448 -0.023 -0.372
S -0.036 1.224 -1.516
C 0.410 2.592 -0.420
C 1.815 2.459 0.140
O 2.798 2.445 -0.876
N -0.791 -1.190 -0.929
H -1.863 -3.388 -1.624
H -0.597 -4.115 -0.631
H -2.220 -3.961 0.034
H 0.343 3.476 -1.054
H -0.330 2.657 0.374
H 1.879 1.572 0.773
H 2.030 3.331 0.757
H 2.653 1.660 -1.410